Computed vibrations (gas phase, harmonic)

C[Si](C)(C)C(=O)CCC(=O)CO, C8H16O3Si:

Harmonic vibrations (cm^-1): 2, 27, 38, 76, 100, 131, 138, 145, 160, 165, 184, 193, 204, 213, 268, 292, 339, 380, 407, 436, 458, 494, 631, 655, 683, 699, 705, 715, 764, 769, 831, 853, 868, 871, 875, 965, 994, 1018, 1062, 1108, 1154, 1200, 1232, 1272, 1289, 1290, 1297, 1313, 1367, 1397, 1438, 1456, 1458, 1460, 1461, 1464, 1468, 1470, 1478, 1493, 1686, 1769, 3012, 3028, 3031, 3033, 3037, 3046, 3051, 3079, 3107, 3110, 3113, 3114, 3115, 3122, 3125, 3722
Zero-point energy: 143.9 kcal/mol
Entropy at 298.15 K (vibrations below 60 cm^-1 counted as 60): 539.8 J/(mol K)
Rotational constants (GHz): 1.538, 0.375, 0.364

Fc1ccc(/C=C\S)cc1, C8H7FS:

Harmonic vibrations (cm^-1): 31, 106, 145, 204, 242, 306, 406, 420, 425, 466, 536, 614, 651, 690, 706, 746, 808, 828, 851, 870, 946, 961, 976, 1000, 1033, 1119, 1181, 1197, 1240, 1270, 1322, 1338, 1392, 1441, 1550, 1630, 1652, 1660, 2721, 3159, 3183, 3203, 3204, 3217, 3218
Zero-point energy: 78.4 kcal/mol
Entropy at 298.15 K (vibrations below 60 cm^-1 counted as 60): 395.1 J/(mol K)
Rotational constants (GHz): 2.932, 0.577, 0.492